Computed conformers (gas phase, atoms numbered as in the SMILES, hydrogens last, machine-learned potential, ±0.4 kJ/mol)

NC/C=C/CBr

conformer: shape | energy above the lowest (kJ/mol)
- 1: H7-N1-C2-C3 176°; N1-C2-C3-C4 125°; C3-C4-C5-Br6 116° | 0.00
- 2: H7-N1-C2-C3 60°; N1-C2-C3-C4 -2°; C3-C4-C5-Br6 -115° | 0.19
- 3: H7-N1-C2-C3 -67°; N1-C2-C3-C4 -5°; C3-C4-C5-Br6 -113° | 0.31
- 4: H7-N1-C2-C3 -175°; N1-C2-C3-C4 -123°; C3-C4-C5-Br6 115° | 0.36
- 5: H7-N1-C2-C3 53°; N1-C2-C3-C4 -116°; C3-C4-C5-Br6 116° | 1.32

14
NC/C=C/CBr conformer 1, 0.00 kJ/mol
N 1.106 2.189 0.094
C 1.233 0.852 -0.486
C 0.385 -0.105 0.285
C -0.553 -0.879 -0.263
C -1.375 -1.828 0.525
Br -3.266 -1.310 0.468
H 1.718 2.841 -0.377
H 0.160 2.528 -0.026
H 0.967 0.796 -1.547
H 2.281 0.558 -0.398
H 0.550 -0.132 1.357
H -0.743 -0.835 -1.329
H -1.101 -1.838 1.574
H -1.361 -2.836 0.122

14
NC/C=C/CBr conformer 2, 0.19 kJ/mol
N -0.526 -1.906 1.195
C -0.502 -0.508 1.585
C -0.075 0.497 0.551
C 0.318 0.214 -0.690
C 0.732 1.256 -1.659
Br -0.511 1.320 -3.176
H 0.395 -2.215 0.914
H -1.137 -2.043 0.401
H 0.148 -0.409 2.457
H -1.500 -0.236 1.935
H -0.102 1.537 0.867
H 0.342 -0.811 -1.040
H 0.723 2.251 -1.227
H 1.697 1.053 -2.113

14
NC/C=C/CBr conformer 3, 0.31 kJ/mol
N 0.478 0.505 2.026
C 1.279 0.662 0.820
C 0.589 0.122 -0.394
C -0.574 -0.530 -0.385
C -1.212 -1.036 -1.623
Br -2.885 -0.071 -1.981
H -0.348 1.087 1.971
H 1.001 0.816 2.832
H 2.216 0.118 0.962
H 1.561 1.702 0.611
H 1.089 0.301 -1.340
H -1.085 -0.715 0.550
H -1.514 -2.075 -1.548
H -0.594 -0.886 -2.502

14
NC/C=C/CBr conformer 4, 0.36 kJ/mol
N -2.085 -0.065 1.360
C -1.428 -0.599 0.167
C 0.044 -0.359 0.254
C 0.743 0.317 -0.658
C 2.201 0.556 -0.545
Br 3.161 -0.361 -1.989
H -3.068 -0.299 1.358
H -2.019 0.944 1.368
H -1.805 -0.187 -0.775
H -1.613 -1.675 0.148
H 0.541 -0.753 1.134
H 0.248 0.716 -1.537
H 2.470 1.600 -0.664
H 2.611 0.164 0.380

CC(=O)Oc1ncccc1CO

- 1: C1-C2-O4-C5 -174°; C2-O4-C5-N6 110°; C9-C10-C11-O12 -75°; C10-C11-O12-H21 -59°; hydrogen bond O12-H···O3 2.04 Å | 0.00
- 2: C1-C2-O4-C5 177°; C2-O4-C5-N6 -109°; C9-C10-C11-O12 -25°; C10-C11-O12-H21 -68° | 9.80
- 3: C1-C2-O4-C5 173°; C2-O4-C5-N6 -95°; C9-C10-C11-O12 -6°; C10-C11-O12-H21 175° | 10.10
- 4: C1-C2-O4-C5 -179°; C2-O4-C5-N6 -78°; C9-C10-C11-O12 112°; C10-C11-O12-H21 177° | 17.86
- 5: C1-C2-O4-C5 -21°; C2-O4-C5-N6 -44°; C9-C10-C11-O12 0°; C10-C11-O12-H21 -177° | 19.90

O=C[C@H](O)Oc1ccccc1

- 1: O1-C2-C3-O4 3°; C2-C3-O4-H14 -16°; C2-C3-O5-C6 -164°; C3-O5-C6-C7 -16°; hydrogen bond O4-H···O1 2.09 Å | 0.00
- 2: O1-C2-C3-O4 -112°; C2-C3-O4-H14 -65°; C2-C3-O5-C6 -163°; C3-O5-C6-C7 -13° | 12.24
- 3: O1-C2-C3-O4 -13°; C2-C3-O4-H14 6°; C2-C3-O5-C6 56°; C3-O5-C6-C7 -169°; hydrogen bond O4-H···O1 2.08 Å | 12.31

19
O=C[C@H](O)Oc1ccccc1 conformer 1, 0.00 kJ/mol
O -2.165 -3.590 -0.760
C -1.719 -2.840 0.071
C -1.438 -1.380 -0.259
O -1.825 -1.088 -1.550
O -0.053 -1.259 -0.034
C 0.453 0.014 0.091
C -0.235 1.157 -0.298
C 0.369 2.400 -0.119
C 1.642 2.503 0.424
C 2.323 1.346 0.794
C 1.732 0.102 0.632
H -1.461 -3.170 1.086
H -1.972 -0.717 0.429
H -1.940 -1.933 -2.006
H -1.206 1.089 -0.764
H -0.164 3.290 -0.423
H 2.102 3.472 0.552
H 3.316 1.412 1.214
H 2.242 -0.806 0.919

19
O=C[C@H](O)Oc1ccccc1 conformer 2, 12.24 kJ/mol
O 3.645 -0.688 2.005
C 2.455 -0.738 2.172
C 1.467 0.138 1.421
O 0.865 1.046 2.298
O 0.550 -0.758 0.860
C -0.247 -0.307 -0.170
C -0.388 1.035 -0.506
C -1.218 1.377 -1.572
C -1.904 0.402 -2.283
C -1.759 -0.936 -1.925
C -0.931 -1.294 -0.872
H 1.994 -1.420 2.910
H 1.985 0.724 0.663
H 0.341 0.547 2.932
H 0.109 1.805 0.062
H -1.330 2.419 -1.835
H -2.548 0.679 -3.105
H -2.288 -1.704 -2.471
H -0.798 -2.327 -0.584

19
O=C[C@H](O)Oc1ccccc1 conformer 3, 12.31 kJ/mol
O -2.300 1.084 -2.045
C -2.110 0.073 -1.414
C -2.289 0.040 0.101
O -2.399 1.322 0.612
O -1.291 -0.722 0.723
C 0.035 -0.424 0.515
C 0.925 -1.385 0.993
C 2.289 -1.201 0.837
C 2.779 -0.062 0.202
C 1.886 0.890 -0.266
C 0.510 0.725 -0.107
H -1.833 -0.879 -1.892
H -3.199 -0.530 0.311
H -2.436 1.920 -0.148
H 0.525 -2.262 1.481
H 2.972 -1.951 1.211
H 3.842 0.081 0.080
H 2.252 1.783 -0.751
H -0.158 1.499 -0.445

NC[C@H]1CC[C@H](C2CC2)C[C@H]1C(N)=O

- 1: H15-N1-C2-C3 71°; N1-C2-C3-C4 65°; C5-C6-C7-C8 154°; C10-C11-C12-N13 -107°; C11-C12-N13-H33 174°; C2 on C3 equatorial; C7 on C6 equatorial; C12 on C11 axial | 0.00
- 2: H15-N1-C2-C3 70°; N1-C2-C3-C4 65°; C5-C6-C7-C8 154°; C10-C11-C12-N13 -113°; C11-C12-N13-H33 175°; C2 on C3 equatorial; C7 on C6 equatorial; C12 on C11 axial | 0.02
- 3: H15-N1-C2-C3 -64°; N1-C2-C3-C4 -54°; C5-C6-C7-C8 154°; C10-C11-C12-N13 -126°; C11-C12-N13-H33 173°; C2 on C3 equatorial; C7 on C6 equatorial; C12 on C11 axial | 1.20
- 4: H15-N1-C2-C3 84°; N1-C2-C3-C4 180°; C5-C6-C7-C8 -76°; C10-C11-C12-N13 -109°; C11-C12-N13-H33 170°; C2 on C3 equatorial; C7 on C6 equatorial; C12 on C11 axial | 4.77

NC[C@H]1CC[C@H](C2CC2)C[C@@H]1C(N)=O

- 1: H15-N1-C2-C3 -83°; N1-C2-C3-C4 -69°; C5-C6-C7-C8 84°; C10-C11-C12-N13 -38°; C11-C12-N13-H33 177°; C2 on C3 equatorial; C7 on C6 equatorial; C12 on C11 equatorial | 0.00
- 2: H15-N1-C2-C3 177°; N1-C2-C3-C4 -73°; C5-C6-C7-C8 -47°; C10-C11-C12-N13 143°; C11-C12-N13-H33 20°; C2 on C3 equatorial; C7 on C6 equatorial; C12 on C11 equatorial; hydrogen bond N13-H···N1 2.27 Å | 0.17
- 3: H15-N1-C2-C3 52°; N1-C2-C3-C4 -70°; C5-C6-C7-C8 84°; C10-C11-C12-N13 -44°; C11-C12-N13-H33 12°; C2 on C3 equatorial; C7 on C6 equatorial; C12 on C11 equatorial | 4.48
- 4: H15-N1-C2-C3 -157°; N1-C2-C3-C4 165°; C5-C6-C7-C8 84°; C10-C11-C12-N13 -46°; C11-C12-N13-H33 -168°; C2 on C3 equatorial; C7 on C6 equatorial; C12 on C11 equatorial; hydrogen bond N1-H···O14 2.25 Å | 5.87

NC[C@H]1CC[C@@H](C2CC2)C[C@@H]1C(N)=O

- 1: H15-N1-C2-C3 -87°; N1-C2-C3-C4 -69°; C5-C6-C7-C8 -86°; C10-C11-C12-N13 106°; C11-C12-N13-H33 -169°; C2 on C3 equatorial; C7 on C6 axial; C12 on C11 equatorial | 0.00
- 2: H15-N1-C2-C3 -76°; N1-C2-C3-C4 167°; C5-C6-C7-C8 -154°; C10-C11-C12-N13 165°; C11-C12-N13-H33 -15°; C2 on C3 axial; C7 on C6 equatorial; C12 on C11 axial | 1.46
- 3: H15-N1-C2-C3 -66°; N1-C2-C3-C4 174°; C5-C6-C7-C8 -154°; C10-C11-C12-N13 54°; C11-C12-N13-H33 15°; C2 on C3 axial; C7 on C6 equatorial; C12 on C11 axial | 1.79
- 4: H15-N1-C2-C3 53°; N1-C2-C3-C4 -66°; C5-C6-C7-C8 -85°; C10-C11-C12-N13 109°; C11-C12-N13-H33 -171°; C2 on C3 equatorial; C7 on C6 axial; C12 on C11 equatorial | 2.64
- 5: H15-N1-C2-C3 59°; N1-C2-C3-C4 62°; C5-C6-C7-C8 -83°; C10-C11-C12-N13 -68°; C11-C12-N13-H33 13°; C2 on C3 equatorial; C7 on C6 axial; C12 on C11 equatorial | 8.08